Electron affinities of radicals, calculated (isolated molecules, 298.15 K, from a machine-learned potential, ±0.6 kcal/mol)

radical	anion	electron affinity (kcal/mol)
[CH2]C(=O)CC(CO)c1ccncc1	[CH2-]C(=O)CC(CO)c1ccncc1	61.8
CC(=O)[CH]C(CO)c1ccncc1	CC(=O)[CH-]C(CO)c1ccncc1	60.1
CC(=O)CC(C[O])c1ccncc1	CC(=O)CC(C[O-])c1ccncc1	59.3